## Bond strengths of Fc1ccc(N2C=CNC=C2)cc1, computed (gas phase, 298.15 K, ±0.02 eV)

bond: radicals formed; bond dissociation enthalpy (eV)
N-H: Fc1ccc(N2C=C[N]C=C2)cc1 + hydrogen atom ([H]); 2.692
C-N: Fc1cc[c]cc1 + C1=CNC=C[N]1; 2.745
C-H: Fc1ccc(N2[C]=CNC=C2)cc1 + hydrogen atom ([H]); 4.279
C-H: Fc1ccc(N2C=[C]NC=C2)cc1 + hydrogen atom ([H]); 4.316
C-H: Fc1c[c]c(N2C=CNC=C2)cc1 + hydrogen atom ([H]); 4.859
C-H: Fc1[c]cc(N2C=CNC=C2)cc1 + hydrogen atom ([H]); 4.974
C-F: fluorine atom ([F]) + [c]1ccc(N2C=CNC=C2)cc1; 5.488